## Conformers, calculated (gas phase, atoms numbered as in the SMILES, hydrogens last, ±0.4 kJ/mol)

### COc1coc(S)c1OCCCCC1CCSCC1

| conformer | shape | ΔE (kJ/mol) |
| --- | --- | --- |
| 1 | C1-O2-C3-C4 121°; O5-C6-S7-H24 -92°; C6-C8-O9-C10 43°; C8-O9-C10-C11 55°; O9-C10-C11-C12 57°; C13 on C14 equatorial | 0.00 |
| 2 | C1-O2-C3-C4 0°; O5-C6-S7-H24 87°; C6-C8-O9-C10 -80°; C8-O9-C10-C11 -69°; O9-C10-C11-C12 -179°; C13 on C14 equatorial | 3.68 |
| 3 | C1-O2-C3-C4 -1°; O5-C6-S7-H24 86°; C6-C8-O9-C10 -128°; C8-O9-C10-C11 63°; O9-C10-C11-C12 178°; C13 on C14 equatorial | 3.74 |
| 4 | C1-O2-C3-C4 1°; O5-C6-S7-H24 -165°; C6-C8-O9-C10 120°; C8-O9-C10-C11 -163°; O9-C10-C11-C12 55°; C13 on C14 axial | 7.69 |
| 5 | C1-O2-C3-C4 113°; O5-C6-S7-H24 76°; C6-C8-O9-C10 109°; C8-O9-C10-C11 -179°; O9-C10-C11-C12 -62°; C13 on C14 equatorial | 8.33 |

### COc1conc1F

| conformer | shape | ΔE (kJ/mol) |
| --- | --- | --- |
| 1 | C1-O2-C3-C4 0° | 0.00 |
| 2 | C1-O2-C3-C4 -125° | 6.06 |

### COc1conn1

| conformer | shape | ΔE (kJ/mol) |
| --- | --- | --- |
| 1 | C1-O2-C3-C4 -179° | 0.00 |
| 2 | C1-O2-C3-C4 0° | 2.96 |

### COc1csc(/C(=N\OC(=O)O)B(O)O)c1C(=O)Nc1nnno1

| conformer | shape | ΔE (kJ/mol) |
| --- | --- | --- |
| 1 | C1-O2-C3-C4 0°; S5-C6-C7-N8 52°; C7-N8-O9-C10 178°; N8-O9-C10-O11 -1°; O9-C10-O12-H29 180° | 0.00 |
| 2 | C1-O2-C3-C4 1°; S5-C6-C7-N8 31°; C7-N8-O9-C10 178°; N8-O9-C10-O11 178°; O9-C10-O12-H29 0°; hydrogen bond O12-H···N8 1.84 Å | 9.65 |
| 3 | C1-O2-C3-C4 -1°; S5-C6-C7-N8 62°; C7-N8-O9-C10 179°; N8-O9-C10-O11 0°; O9-C10-O12-H29 180° | 14.95 |
| 4 | C1-O2-C3-C4 5°; S5-C6-C7-N8 20°; C7-N8-O9-C10 178°; N8-O9-C10-O11 178°; O9-C10-O12-H29 0°; hydrogen bond O12-H···N8 1.84 Å | 28.39 |
| 5 | C1-O2-C3-C4 7°; S5-C6-C7-N8 -134°; C7-N8-O9-C10 -178°; N8-O9-C10-O11 173°; O9-C10-O12-H29 -180° | 34.55 |

### COc1csc([C@@H](O)C2CC2)n1

| conformer | shape | ΔE (kJ/mol) |
| --- | --- | --- |
| 1 | C1-O2-C3-C4 179°; S5-C6-C7-O8 -157°; C6-C7-O8-H18 -25°; C6-C7-C9-C10 155°; hydrogen bond O8-H···N12 2.14 Å | 0.00 |
| 2 | C1-O2-C3-C4 -1°; S5-C6-C7-O8 -157°; C6-C7-O8-H18 -25°; C6-C7-C9-C10 155°; hydrogen bond O8-H···N12 2.14 Å | 0.15 |
| 3 | C1-O2-C3-C4 0°; S5-C6-C7-O8 -174°; C6-C7-O8-H18 -7°; C6-C7-C9-C10 -81°; hydrogen bond O8-H···N12 2.03 Å | 2.06 |
| 4 | C1-O2-C3-C4 0°; S5-C6-C7-O8 180°; C6-C7-O8-H18 -1°; C6-C7-C9-C10 -81°; hydrogen bond O8-H···N12 2.02 Å | 2.08 |
| 5 | C1-O2-C3-C4 179°; S5-C6-C7-O8 175°; C6-C7-O8-H18 5°; C6-C7-C9-C10 -83°; hydrogen bond O8-H···N12 2.03 Å | 2.62 |

### COc1csc(CC(=O)c2cccc3ccncc23)c1

| conformer | shape | ΔE (kJ/mol) |
| --- | --- | --- |
| 1 | C1-O2-C3-C4 -2°; S5-C6-C7-C8 61°; C6-C7-C8-O9 -119°; C7-C8-C10-C11 42° | 0.00 |
| 2 | C1-O2-C3-C4 -1°; S5-C6-C7-C8 113°; C6-C7-C8-O9 108°; C7-C8-C10-C11 -44° | 0.34 |
| 3 | C1-O2-C3-C4 -1°; S5-C6-C7-C8 71°; C6-C7-C8-O9 -111°; C7-C8-C10-C11 51° | 0.35 |
| 4 | C1-O2-C3-C4 2°; S5-C6-C7-C8 -91°; C6-C7-C8-O9 -104°; C7-C8-C10-C11 51° | 0.72 |
| 5 | C1-O2-C3-C4 -1°; S5-C6-C7-C8 71°; C6-C7-C8-O9 -125°; C7-C8-C10-C11 -115° | 4.79 |